# Geometry, computed (isolated molecules, Å, at the energy minimum)

22
C9H11FS
C -1.9128 -0.0434 -1.5028
F 2.8042 2.3675 -1.5225
H 1.6028 -1.7022 -0.0823
H -0.9759 0.4914 -1.3713
C 2.2480 0.1940 -0.8297
H -2.1089 -2.3071 1.3715
H 0.1872 -1.8303 2.0415
C 2.0530 1.5613 -0.7529
C -0.3997 -1.0145 1.6117
H -1.7465 -0.9540 -2.0749
C -1.5165 -1.6255 0.7617
C 0.4991 -0.1017 0.8273
C 1.1176 2.1257 0.0937
H -2.6137 0.5883 -2.0439
C 1.4634 -0.6296 -0.0319
S -2.6921 -0.4331 0.0763
C 0.3439 1.2820 0.8843
H -0.8488 -0.4658 2.4396
H 1.0038 3.1990 0.1269
H -0.4032 1.7051 1.5415
H 2.9971 -0.2044 -1.4974
H -1.1022 -2.2026 -0.0665
SMILES: CSCCc1ccc(F)cc1

24
C9H11NO2S
C 0.0822 -0.1614 2.5906
S 1.5320 0.9036 2.4614
C 0.4745 -1.6579 -1.1755
H 1.4358 3.1067 1.6418
H -1.4247 1.6929 -0.8326
H 0.9789 -2.6055 -1.2804
C -0.8935 0.7547 -0.9281
H -2.6408 -0.3592 -1.5418
N -1.6072 -2.7828 -1.8413
C -0.8843 -1.5725 -1.4336
O -0.9668 -3.8189 -1.9430
C 1.1841 1.9281 -0.1425
H -0.7765 0.4115 2.9349
C 0.4738 0.7057 -0.6468
H 2.2051 -0.5551 -0.5647
O -2.8072 -2.6819 -2.0520
C 0.9258 2.1913 1.3443
C 1.1476 -0.5080 -0.7832
H 2.2572 1.8213 -0.2990
H 0.8535 2.8030 -0.7075
H -0.1389 2.3327 1.5356
C -1.5851 -0.3808 -1.3227
H -0.1484 -0.6523 1.6492
H 0.3229 -0.9151 3.3370
SMILES: CSCCc1ccc([N+](=O)[O-])cc1

19
C7H10OS
H 0.1552 -1.4246 -2.1798
H -1.2268 0.1112 2.3162
C 0.5016 0.2728 -0.8762
H -2.1302 -0.0345 -2.8099
S 0.5379 -1.4730 1.9093
C 1.7540 0.0687 -0.1099
C -1.3588 0.2487 -2.1165
C -1.3274 1.3764 -1.3679
H 2.2295 -0.8379 -0.4812
H -1.9873 2.2181 -1.2706
O -0.1992 1.4129 -0.6060
H 2.4364 0.9029 -0.2948
H 1.0732 0.8507 1.7969
C -1.1290 -0.8062 1.7390
H -1.8012 -1.5551 2.1519
H 2.4948 -0.1796 1.8942
C 1.5325 -0.0544 1.3990
C -0.1631 -0.4725 -1.7940
H -1.3922 -0.6248 0.7004
SMILES: CSCCc1ccco1

25
C7H16OSi
O -0.1571 -0.7194 -2.2161
C -0.0070 1.3767 0.3331
C -1.3473 -1.3121 0.9820
H -1.2634 -2.2543 1.5260
C -0.5769 0.1366 -3.2839
H -0.0271 0.0123 -4.2076
H 0.9732 1.8634 0.2820
C 1.6668 -1.2302 0.4137
H 1.4626 0.6313 3.0842
H -0.5980 1.9842 1.0258
H -0.2614 0.5347 3.4388
H 1.8404 -2.1624 0.9545
C 0.0888 0.6907 -2.1083
H -1.6786 1.0027 -1.0006
H -1.5414 -1.5429 -0.0656
H -1.6500 0.2496 -3.3794
H 1.4913 -1.4752 -0.6332
C -0.6728 1.4263 -1.0464
H -0.7786 2.4654 -1.3708
H 1.1408 0.9453 -2.2032
H 2.5806 -0.6366 0.4814
H 0.7354 -0.9177 3.5009
H -2.2088 -0.7746 1.3827
C 0.5702 0.0155 2.9599
Si 0.2185 -0.3092 1.1503
SMILES: C[Si](C)(C)CC[C@@H]1CO1

26
C7H16O2Si
H -0.1628 1.7885 -0.0245
H -0.6500 2.5959 -2.3734
C -0.0199 1.1391 -0.8895
H -0.6008 -2.8616 1.5089
C 0.4863 0.0782 2.4471
H -1.2993 -0.4503 -0.1918
C 2.6318 -0.7433 0.4385
C 0.4463 -2.7286 1.2335
C -0.2555 -0.3193 -0.4929
H 3.2835 -1.1180 1.2293
H -0.5695 0.0330 2.7178
H 0.7459 1.1278 2.3020
H 1.0567 -3.1229 2.0473
H -4.0968 1.9518 -2.2438
Si 0.8308 -0.9286 0.9110
O -2.7639 1.7560 -0.4249
H 2.8624 -1.2983 -0.4723
O -3.2125 1.8431 -2.6155
H 1.0119 1.2713 -1.2207
H -0.9052 0.9379 -2.8640
C -2.3734 1.7314 -1.5629
H 1.0660 -0.2915 3.2942
H -0.0999 -0.9657 -1.3639
C -0.9415 1.6091 -2.0053
H 0.6379 -3.3378 0.3488
H 2.8915 0.3024 0.2669
SMILES: C[Si](C)(C)CCCC(=O)O

33
C12H20Si
C -3.2722 1.4333 -0.6434
C -0.7503 2.9115 0.2430
H -2.9070 1.3807 -1.6702
H -3.8753 2.3378 -0.5507
H -1.5409 -0.9955 0.5133
H 0.3468 -3.0812 -0.9545
H -3.9290 0.5775 -0.4800
H 1.3924 -3.1872 -3.1875
C 1.1024 -1.5711 1.1852
C 1.2291 -2.4904 -1.1647
C 1.8180 -2.5502 -2.4246
H -0.3273 2.8642 -0.7619
H 3.4101 -1.8383 -3.6778
H -3.1599 0.6956 2.5550
H -1.3074 3.8459 0.3262
H 0.0782 2.9565 0.9515
C -0.8660 -0.1413 0.3843
H -0.0549 -0.2186 2.3839
Si -1.8556 1.4400 0.5759
H 0.9906 0.5748 1.2232
H -0.5008 -0.1999 -0.6463
C 3.4876 -0.9762 -1.7110
H 3.3207 -0.2852 0.3116
H 0.4304 -2.4195 1.3309
C 0.3086 -0.2700 1.3545
C -2.5330 1.5563 2.3162
C 2.9494 -1.7924 -2.7014
H 4.3702 -0.3866 -1.9165
C 2.8949 -0.9207 -0.4553
H -1.7319 1.6010 3.0554
H -3.1421 2.4538 2.4358
H 1.8663 -1.6275 1.9639
C 1.7579 -1.6770 -0.1641
SMILES: C[Si](C)(C)CCCc1ccccc1